# Isomers, computed (gas phase, 298.15 K)

## C6H8N4O4S (±0.2 kcal/mol)

isomer: relative enthalpy (kcal/mol)
- COc1cc(/C=N/O)nnc1S(N)(=O)=O: 0.0
- COc1cc(/C=N\O)nnc1S(N)(=O)=O: 2.5

## C9H11NOS (±0.2 kcal/mol)

- C[S@@](=O)[C@H]1C=C[C@@H](CC#N)C=C1: 0.0
- C[S@@](=O)[C@H]1C=C[C@H](CC#N)C=C1: 0.9

## C9H14O (±0.2 kcal/mol)

- C=CC[C@@H]1C[C@@H]1/C=C\OC: 2.0
- C=CC[C@@H]1C[C@@H]1/C=C/OC: 1.0
- C=CC[C@@H]1C[C@H]1/C=C\OC: 1.0
- C=CC[C@@H]1C[C@H]1/C=C/OC: 0.0

## C7H14Si (±0.18 kcal/mol)

- C[C@@H]1C=CCC[C@H]1[SiH3]: 0.0
- C[C@@H]1C=CCC[C@@H]1[SiH3]: 0.6

## C12H7F (±0.6 kcal/mol)

- C#Cc1ccc2cccc(F)c2c1: 0.8
- C#Cc1cccc2ccc(F)cc12: 0.0

## C11H21N3O3S2 (±0.3 kcal/mol)

- CS(=O)(=O)[C@@H](NN)N[C@@]12SCC[C@@H]1C[C@H]1CCO[C@H]12: 0.0
- CS(=O)(=O)[C@@H](NN)N[C@@]12SCC[C@@H]1C[C@@H]1CCO[C@@H]12: 4.5
- CS(=O)(=O)[C@@H](NN)N[C@@]12SCC[C@H]1C[C@H]1CCO[C@@H]12: 34.2
- CS(=O)(=O)[C@@H](NN)N[C@@]12SCC[C@@H]1C[C@@H]1CCO[C@H]12: 13.9